## Conformers, computed (gas phase, atoms numbered as in the SMILES, hydrogens last, from a machine-learned potential, ±0.1 kcal/mol)

### C1C[C@@H]2S[C@@H]2CN1

conformer: shape, relative energy (kcal/mol)
- 1: differs in other angles, 0.00
- 2: differs in other angles, 1.10
- 3: differs in other angles, 2.36
- 4: differs in other angles, 5.29

16
C1C[C@@H]2S[C@@H]2CN1 conformer 1, 0.00 kcal/mol
C -0.4306 -1.2464 -0.5774
C -0.3673 0.0430 -1.3995
C -0.1444 1.2717 -0.5306
S 1.5728 1.7165 -0.0950
C 0.1819 1.1176 0.9097
C 0.2898 -0.2811 1.4850
N 0.5464 -1.3168 0.5019
H -1.4158 -1.3382 -0.1138
H -0.3034 -2.1095 -1.2296
H -1.3006 0.1702 -1.9517
H 0.4302 -0.0261 -2.1386
H -0.7298 2.1429 -0.7934
H -0.2119 1.8683 1.5843
H -0.6606 -0.5148 1.9746
H 1.0648 -0.3095 2.2494
H 1.4786 -1.1880 0.1249

16
C1C[C@@H]2S[C@@H]2CN1 conformer 2, 1.10 kcal/mol
C -0.0861 0.8352 -1.0972
C 1.2509 0.6732 -0.3953
C 1.2368 -0.4845 0.5741
S 0.8944 -2.1565 -0.0598
C -0.0625 -1.0423 1.0228
C -1.3596 -0.4547 0.4851
N -1.1274 0.8717 -0.0755
H -0.2354 0.0183 -1.8158
H -0.0982 1.7754 -1.6457
H 1.4455 1.5809 0.1798
H 2.0595 0.5501 -1.1162
H 2.0318 -0.4794 1.3086
H -0.1041 -1.3967 2.0438
H -2.0652 -0.3594 1.3102
H -1.7897 -1.1474 -0.2474
H -1.9907 1.2162 -0.4714

16
C1C[C@@H]2S[C@@H]2CN1 conformer 3, 2.36 kcal/mol
C 0.4901 -1.2851 0.1926
C -0.8331 -0.8937 0.8337
C -1.0554 0.6116 0.7781
S -1.9557 1.3094 -0.6443
C -0.2229 1.4425 -0.1317
C 0.8558 0.7774 -0.9532
N 0.5961 -0.6416 -1.1085
H 1.3195 -0.9933 0.8569
H 0.5353 -2.3649 0.0610
H -1.6460 -1.4056 0.3230
H -0.8426 -1.2115 1.8772
H -1.3417 1.0770 1.7120
H 0.0411 2.4317 0.2205
H 0.9196 1.2445 -1.9352
H 1.8069 0.9640 -0.4271
H 1.3329 -1.0625 -1.6550

16
C1C[C@@H]2S[C@@H]2CN1 conformer 4, 5.29 kcal/mol
C -0.3516 -0.7072 1.2252
C 0.2142 0.7119 1.1012
C 1.2012 0.7621 -0.0434
S 0.9808 2.0068 -1.3498
C 0.6671 0.2213 -1.3152
C -0.7468 -0.2942 -1.1807
N -0.7245 -1.2659 -0.0875
H 0.4004 -1.3561 1.6786
H -1.2083 -0.6836 1.9034
H 0.6848 1.0052 2.0380
H -0.5913 1.4183 0.9094
H 2.2364 0.5518 0.1900
H 1.3353 -0.3645 -1.9313
H -1.0588 -0.8075 -2.0882
H -1.4295 0.5474 -1.0214
H -1.6094 -1.7459 -0.0284

### C1C[C@@H]2S[C@H]2CN1

- 1: S4 on C3 equatorial; S4 on C5 equatorial, 0.00
- 2: S4 on C3 equatorial; S4 on C5 equatorial, 1.36
- 3: differs in other angles, 3.80

16
C1C[C@@H]2S[C@H]2CN1 conformer 1, 0.00 kcal/mol
C 0.0109 1.1835 -0.6955
C 0.1672 -0.1735 -1.4678
C 0.7674 -0.9981 -0.3675
S 0.7096 -2.6657 0.3444
C -0.2182 -1.1479 0.7236
C -0.1602 0.0926 1.5818
N -0.6032 1.1504 0.6444
H 1.0129 1.6032 -0.5852
H -0.5677 1.8906 -1.2883
H 0.8078 -0.0236 -2.3372
H -0.7954 -0.5658 -1.7951
H 1.6896 -0.5418 -0.0188
H -1.2282 -1.2868 0.3505
H -0.8361 0.0979 2.4344
H 0.8510 0.2996 1.9302
H -1.6073 1.0853 0.5462

16
C1C[C@@H]2S[C@H]2CN1 conformer 2, 1.36 kcal/mol
C 1.3139 -0.2852 0.1024
C 0.4670 -0.2960 1.4072
C -0.6341 0.6312 0.9756
S -2.4245 0.8816 1.0999
C -1.4141 -0.0036 -0.1103
C -0.6695 0.2277 -1.3981
N 0.5304 -0.5921 -1.1098
H 1.7961 0.7002 0.0439
H 2.1026 -1.0339 0.1639
H 1.0737 0.0631 2.2380
H 0.0978 -1.2951 1.6318
H -0.2131 1.5831 0.6651
H -1.5511 -1.0670 0.0420
H -1.1480 -0.1848 -2.2852
H -0.4710 1.2938 -1.5555
H 1.1441 -0.6230 -1.9107

16
C1C[C@@H]2S[C@H]2CN1 conformer 3, 3.80 kcal/mol
C -1.3419 -0.2188 0.0355
C -0.6440 0.4491 1.2934
C 0.8100 0.3106 0.9419
S 2.2620 1.3587 0.6950
C 1.0040 0.7521 -0.4565
C 0.7575 -0.4327 -1.3580
N -0.4985 -1.0573 -0.8414
H -1.7630 0.5749 -0.5811
H -2.1723 -0.8450 0.3557
H -0.9006 -0.0619 2.2204
H -0.9545 1.4905 1.3726
H 1.1611 -0.7049 1.0912
H 0.3611 1.5876 -0.7127
H 1.5610 -1.1665 -1.3126
H 0.6175 -0.1318 -2.3954
H -0.2592 -1.9047 -0.3479

### O=C(Cc1ccccc1)[C@@H]1CCCNCC1

- 1: O1-C2-C3-C4 116°; C2-C3-C4-C5 98°; O1-C2-C10-C11 43°, 0.00
- 2: O1-C2-C3-C4 102°; C2-C3-C4-C5 111°; O1-C2-C10-C11 92°, 0.07
- 3: O1-C2-C3-C4 -106°; C2-C3-C4-C5 58°; O1-C2-C10-C11 29°, 0.57
- 4: O1-C2-C3-C4 122°; C2-C3-C4-C5 -77°; O1-C2-C10-C11 45°, 0.59
- 5: O1-C2-C3-C4 130°; C2-C3-C4-C5 108°; O1-C2-C10-C11 108°, 0.69